Conformers of C/C(=C/c1ccc(C#N)cc1)[S@](C)=O (computed, gas phase, atoms numbered as in the SMILES, hydrogens last, ±0.4 kJ/mol):

conformer	shape	energy above the lowest (kJ/mol)
1	C2-C3-C4-C5 131°; C1-C2-S12-C13 91°	0.0
2	C2-C3-C4-C5 -51°; C1-C2-S12-C13 66°	1.1
3	C2-C3-C4-C5 -46°; C1-C2-S12-C13 47°	1.5
4	C2-C3-C4-C5 -129°; C1-C2-S12-C13 -104°	14.4